Heats of reaction (calculated, isolated molecules, 298.15 K, ±0.8 kcal/mol)

| reaction | type | ΔH (kcal/mol) |
| --- | --- | --- |
| N#Cc1ccc2c(-c3ccccc3)c[nH]c2c1 + O[N+](=O)[O-] (nitric acid) -> N#Cc1ccc2c(-c3ccc([N+](=O)[O-])cc3)c[nH]c2c1 + O (water) | nitration of the aromatic ring with nitric acid | -30.5 |
| N#Cc1ccc2c(-c3ccccc3)c[nH]c2c1 + C (methane) -> C#N (hydrogen cyanide) + Cc1ccc2c(-c3ccccc3)c[nH]c2c1 | exchange of groups with methane | 10.4 |
| SC=Cc1cccs1 + ClCl (chlorine) -> SC=Cc1cc(Cl)cs1 + Cl (hydrogen chloride) | chlorination of the aromatic ring | -27.5 |
| SC=Cc1cccs1 + O[N+](=O)[O-] (nitric acid) -> O=[N+]([O-])c1ccsc1C=CS + O (water) | nitration of the aromatic ring with nitric acid | -28.3 |
| CC(=O)NC1CCC(Cc2ccccc2)CC1 + ClCl (chlorine) -> CC(=O)NC1CCC(Cc2ccccc2Cl)CC1 + Cl (hydrogen chloride) | chlorination of the aromatic ring | -30.2 |
| CC(=O)NC1CCC(Cc2ccccc2)CC1 + ClCl (chlorine) -> O=C(CCl)NC1CCC(Cc2ccccc2)CC1 + Cl (hydrogen chloride) | chlorination of a saturated carbon | -27.4 |
| CSCOCCc1ccccc1 + ClCl (chlorine) -> CSCOCCc1cccc(Cl)c1 + Cl (hydrogen chloride) | chlorination of the aromatic ring | -29.6 |
| CSCOCCc1ccccc1 + OO (hydrogen peroxide) -> CS(=O)COCCc1ccccc1 + O (water) | oxidation of the sulfur atom with hydrogen peroxide | -51.1 |
| FC(F)Cc1ccsc1 + ClCl (chlorine) -> FC(F)C(Cl)c1ccsc1 + Cl (hydrogen chloride) | chlorination of a saturated carbon | -25.8 |
| FC(F)Cc1ccsc1 + O[N+](=O)[O-] (nitric acid) -> O=[N+]([O-])c1sccc1CC(F)F + O (water) | nitration of the aromatic ring with nitric acid | -26.3 |
| CC(=O)CCC(O)C(O)O + NO (hydroxylamine) -> CC(CCC(O)C(O)O)=NO + O (water) | oxime formation | -9.1 |
| CC(=O)CCC(O)C(O)O + O (water) -> CC(O)(O)CCC(O)C(O)O | hydration of the carbonyl group | -3.7 |
| CC(=O)CC(=O)c1cccc(-c2ccccc2)c1 + ClCl (chlorine) -> CC(=O)CC(=O)c1cccc(-c2ccccc2Cl)c1 + Cl (hydrogen chloride) | chlorination of the aromatic ring | -27.7 |
| CC(=O)CC(=O)c1cccc(-c2ccccc2)c1 + [H][H] (hydrogen) -> CC(O)CC(=O)c1cccc(-c2ccccc2)c1 | hydrogenation of the C=O bond | -16.3 |
| CC(C)(C)c1cccc2ccccc12 (1-tert-butylnaphthalene) + O[N+](=O)[O-] (nitric acid) -> CC(C)(C)c1ccc([N+](=O)[O-])c2ccccc12 + O (water) | nitration of the aromatic ring with nitric acid | -26.7 |
| CC(C)(C)c1cccc2ccccc12 (1-tert-butylnaphthalene) + ClCl (chlorine) -> CC(C)(C)c1cccc2cccc(Cl)c12 + Cl (hydrogen chloride) | chlorination of the aromatic ring | -16.0 |